Calculated reaction enthalpies from bond strengths (isolated molecules, 298.15 K, bond dissociation enthalpies in kcal/mol, machine-learned potential, ±0.5 kcal/mol):

CC(=O)NCOC(=O)CCN + O -> NCCC(=O)OO + CNC(C)=O; broken O-C in CC(=O)NCOC(=O)CCN 87.1, O-H in O 118.6; formed O-O in NCCC(=O)OO 46.3, C-H in CNC(C)=O 93.7; ΔH 205.7 - 140.0 = 65.7 kcal/mol